**Computed enthalpies of isomers (isolated molecules, 298.15 K)**

C13H22B2O8 (±1.4 kJ/mol)

isomer: ΔH relative to the lowest isomer listed (kJ/mol)
O=C(O)[C@@H]1[C@@H](B(O)O)CCC[C@H]1C(=O)[C@@H]1C[C@@H](O)C[C@H]1B(O)O: 0.0
O=C(O)[C@@H]1[C@@H](B(O)O)CCC[C@@H]1C(=O)[C@@H]1C[C@@H](O)C[C@H]1B(O)O: 6.8
O=C(O)[C@@H]1[C@@H](B(O)O)CCC[C@@H]1C(=O)[C@@H]1C[C@H](O)C[C@@H]1B(O)O: 16.0
O=C(O)[C@@H]1[C@H](B(O)O)CCC[C@H]1C(=O)[C@@H]1C[C@@H](O)C[C@@H]1B(O)O: 18.1

C8H8F2O (±2 kJ/mol)

Cc1c(O)cccc1C(F)F: 0.0
OCc1ccc(C(F)F)cc1: 32.0
FCOCc1ccc(F)cc1: 64.4
CC#CCC(=O)/C=C/C(F)F: 234.3
C#CC/C=C/[C@@H](C=O)C(F)F: 271.4
C#CC(=C)CO/C=C/C(F)F: 326.5

C7H12O3 (±0.8 kJ/mol)

CCC/C(O)=C/OC(C)=O: 0.0
CCC/C(O)=C\OC(C)=O: 14.4

C8H17N3O (±0.9 kJ/mol)

CC(=O)N[C@@H]1CCC[C@H](CN)N1: 0.0
CC(=O)N[C@@H]1CCC[C@@H](CN)N1: 3.0

C13H19NO (±1 kJ/mol)

CO[C@@H]1CCC[C@@H](Cc2ccccc2)N1: 0.0
CO[C@@H]1CCC[C@H](Cc2ccccc2)N1: 11.9

C11H13NO2 (±3 kJ/mol)

C=CCC[C@@H](C(=O)O)c1ccncc1: 0.0
O=C(O)[C@@H](Cc1ccncc1)C1CC1: 20.3

C16H22N6S (±4 kJ/mol)

C[C@@H](c1ccc(CSc2nn[nH]n2)nc1)[C@H]1CC[C@@H]2CCN[C@@H]21: 0.0
C[C@@H](c1scnc1/N=C/c1nccnn1)[C@H]1CCCCCNC1: 84.9

C4H7NO4S (±0.8 kJ/mol)

C[S@@](=O)/C=C/[C@H](O)[N+](=O)[O-]: 0.0
C[S@@](=O)/C=C/[C@@H](O)[N+](=O)[O-]: 0.1
C[S@@](=O)/C=C\[C@@H](O)[N+](=O)[O-]: 3.0
C[S@@](=O)/C=C\[C@H](O)[N+](=O)[O-]: 3.1